Bond lengths and angles, calculated (isolated molecules, atoms numbered as in the SMILES, hydrogens last)

C#CC[C@@]12OCC[C@H]1[C@@H](O)CCS2:

| bond | length (Å) |
| --- | --- |
| C1#C2 | 1.207 |
| C2-C3 | 1.463 |
| C3-C4 | 1.542 |
| C4-O5 | 1.412 |
| O5-C6 | 1.445 |
| C6-C7 | 1.535 |
| C7-C8 | 1.524 |
| C8-C9 | 1.517 |
| C9-O10 | 1.421 |
| C9-C11 | 1.526 |
| C11-C12 | 1.525 |
| C12-S13 | 1.822 |
| C8-C4 | 1.530 |
| S13-C4 | 1.826 |

| angle | value (degrees) |
| --- | --- |
| C1-C2-C3 | 177.7 |
| C2-C3-C4 | 116.3 |
| C3-C4-O5 | 108.8 |
| C3-C4-C8 | 119.8 |
| C3-C4-S13 | 107.5 |
| O5-C4-C8 | 103.3 |
| O5-C4-S13 | 109.3 |
| C8-C4-S13 | 107.8 |
| C4-O5-C6 | 109.4 |
| O5-C6-C7 | 107.6 |
| C6-C7-C8 | 100.8 |
| C7-C8-C9 | 121.4 |
| C7-C8-C4 | 102.7 |
| C9-C8-C4 | 116.0 |

CC(=O)/C=N\OC(=O)CC=O:

| bond | length (Å) |
| --- | --- |
| C1-C2 | 1.498 |
| C2=O3 | 1.213 |
| C2-C4 | 1.507 |
| C4=N5 | 1.276 |
| N5-O6 | 1.404 |
| O6-C7 | 1.373 |
| C7=O8 | 1.193 |
| C7-C9 | 1.504 |
| C9-C10 | 1.509 |
| C10=O11 | 1.204 |

| angle | value (degrees) |
| --- | --- |
| C1-C2-O3 | 122.8 |
| C1-C2-C4 | 121.7 |
| O3-C2-C4 | 115.5 |
| C2-C4-N5 | 131.3 |
| C4-N5-O6 | 111.8 |
| N5-O6-C7 | 113.5 |
| O6-C7-O8 | 117.4 |
| O6-C7-C9 | 117.7 |
| O8-C7-C9 | 124.9 |
| C7-C9-C10 | 112.3 |
| C9-C10-O11 | 124.0 |

COCC(=C=O)CC(=O)OC:

| bond | length (Å) |
| --- | --- |
| C1-O2 | 1.416 |
| O2-C3 | 1.412 |
| C3-C4 | 1.506 |
| C4=C5 | 1.316 |
| C5=O6 | 1.163 |
| C4-C7 | 1.502 |
| C7-C8 | 1.516 |
| C8=O9 | 1.204 |
| C8-O10 | 1.339 |
| O10-C11 | 1.433 |

| angle | value (degrees) |
| --- | --- |
| C1-O2-C3 | 112.4 |
| O2-C3-C4 | 112.7 |
| C3-C4-C5 | 119.6 |
| C3-C4-C7 | 118.9 |
| C5-C4-C7 | 121.1 |
| C4-C5-O6 | 177.9 |
| C4-C7-C8 | 112.1 |
| C7-C8-O9 | 124.7 |
| C7-C8-O10 | 111.4 |
| O9-C8-O10 | 124.0 |
| C8-O10-C11 | 114.3 |

CC(=O)Oc1cccc(C(=O)CCO)c1:

| bond | length (Å) |
| --- | --- |
| C1-C2 | 1.497 |
| C2=O3 | 1.198 |
| C2-O4 | 1.365 |
| O4-C5 | 1.390 |
| C5:C6 | 1.385 |
| C6:C7 | 1.392 |
| C7:C8 | 1.386 |
| C8:C9 | 1.396 |
| C9-C10 | 1.493 |
| C10=O11 | 1.218 |
| C10-C12 | 1.512 |
| C12-C13 | 1.518 |
| C13-O14 | 1.413 |
| C9:C15 | 1.394 |
| C15:C5 | 1.387 |

| angle | value (degrees) |
| --- | --- |
| C1-C2-O3 | 126.3 |
| C1-C2-O4 | 109.7 |
| O3-C2-O4 | 124.0 |
| C2-O4-C5 | 118.8 |
| O4-C5-C6 | 116.7 |
| O4-C5-C15 | 121.8 |
| C6-C5-C15 | 121.4 |
| C5-C6-C7 | 119.3 |
| C6-C7-C8 | 120.2 |
| C7-C8-C9 | 120.0 |
| C8-C9-C10 | 118.6 |
| C8-C9-C15 | 120.1 |
| C10-C9-C15 | 121.3 |
| C9-C10-O11 | 120.2 |

C=C[C@@H](N/C=C/CN)NC(C)=O:

| bond | length (Å) |
| --- | --- |
| C1=C2 | 1.331 |
| C2-C3 | 1.502 |
| C3-N4 | 1.453 |
| N4-C5 | 1.397 |
| C5=C6 | 1.337 |
| C6-C7 | 1.493 |
| C7-N8 | 1.465 |
| C3-N9 | 1.453 |
| N9-C10 | 1.363 |
| C10-C11 | 1.507 |
| C10=O12 | 1.220 |

| angle | value (degrees) |
| --- | --- |
| C1-C2-C3 | 126.0 |
| C2-C3-N4 | 110.5 |
| C2-C3-N9 | 111.1 |
| N4-C3-N9 | 113.8 |
| C3-N4-C5 | 116.5 |
| N4-C5-C6 | 125.6 |
| C5-C6-C7 | 122.8 |
| C6-C7-N8 | 110.1 |
| C3-N9-C10 | 119.1 |
| N9-C10-C11 | 116.0 |
| N9-C10-O12 | 121.7 |
| C11-C10-O12 | 122.2 |

N#C[C@@](N)(Cc1ccccc1)C(F)(F)F:

| bond | length (Å) |
| --- | --- |
| N1#C2 | 1.156 |
| C2-C3 | 1.484 |
| C3-N4 | 1.447 |
| C3-C5 | 1.542 |
| C5-C6 | 1.504 |
| C6:C7 | 1.396 |
| C7:C8 | 1.391 |
| C8:C9 | 1.390 |
| C9:C10 | 1.391 |
| C10:C11 | 1.390 |
| C3-C12 | 1.536 |
| C12-F13 | 1.335 |
| C12-F14 | 1.327 |
| C12-F15 | 1.333 |
| C11:C6 | 1.395 |

| angle | value (degrees) |
| --- | --- |
| N1-C2-C3 | 177.4 |
| C2-C3-N4 | 113.0 |
| C2-C3-C5 | 109.7 |
| C2-C3-C12 | 107.3 |
| N4-C3-C5 | 110.2 |
| N4-C3-C12 | 107.4 |
| C5-C3-C12 | 109.1 |
| C3-C5-C6 | 112.6 |
| C5-C6-C7 | 120.2 |
| C5-C6-C11 | 120.8 |
| C7-C6-C11 | 119.0 |
| C6-C7-C8 | 120.6 |
| C7-C8-C9 | 120.0 |
| C8-C9-C10 | 119.8 |